Acidities (calculated, isolated molecules, 298.15 K, machine-learned potential, ±2 kJ/mol)

**CS(=O)CC=C=Cc1ccc([N+](=O)[O-])cc1**

| ion formed | atom | deprotonation enthalpy (kJ/mol) |
| --- | --- | --- |
| CS(=O)[CH-]C=C=Cc1ccc([N+](=O)[O-])cc1 | C | 1462.5 |
| [CH2-]S(=O)CC=C=Cc1ccc([N+](=O)[O-])cc1 | C | 1514.8 |

**CSC=C=CCN**

| ion formed | atom | deprotonation enthalpy (kJ/mol) |
| --- | --- | --- |
| CSC=C=CC[NH-] | N | 1614.3 |

**CSCC=C=CC(C)=O**

| ion formed | atom | deprotonation enthalpy (kJ/mol) |
| --- | --- | --- |
| [CH2-]C(=O)C=C=CCSC | C | 1514.2 |

**CSCC=C=CCCO**

| ion formed | atom | deprotonation enthalpy (kJ/mol) |
| --- | --- | --- |
| CSCC=C=CCC[O-] | O | 1531.1 |

**C[Si](C)(C)CC=C=CCN**

| ion formed | atom | deprotonation enthalpy (kJ/mol) |
| --- | --- | --- |
| C[Si](C)(C)CC=C=CC[NH-] | N | 1628.0 |

**C[Si](C)(C)CC=C=CO**

| ion formed | atom | deprotonation enthalpy (kJ/mol) |
| --- | --- | --- |
| C[Si](C)(C)CC=C=C[O-] | O | 1472.4 |

**Cc1ccc(C=C=CCC=O)cc1**

| ion formed | atom | deprotonation enthalpy (kJ/mol) |
| --- | --- | --- |
| Cc1ccc(C=C=C[CH-]C=O)cc1 | C | 1447.7 |